Isomers of C13H20O5 (computed, gas phase, 298.15 K, from a machine-learned potential, ±0.8 kcal/mol)

{"isomer": "O=C[C@H]1C[C@H]2CC[C@H](C(=O)O)[C@@]2(COCCO)C1", "delta_h_relative_to_the_lowest_isomer_listed_kcal_per_mol": 0.0}
{"isomer": "COC(=O)[C@]12CC[C@@H](C)[C@]1(O)[C@H]1OC[C@H]1[C@H](O)C2", "delta_h_relative_to_the_lowest_isomer_listed_kcal_per_mol": 19.5}